Relaxed molecules: calculated positions (Å); atoms in no particular order

atom	x (Å)	y (Å)	z (Å)
F1	3.729	-0.438	-0.713
C2	-1.843	0.704	1.425
N3	-1.593	1.362	0.260
H4	0.643	-2.904	-2.976
H5	-3.975	0.752	1.014
O6	1.072	-1.805	-1.352
H7	1.996	-1.642	0.831
H8	0.430	1.530	0.525
H9	1.224	-0.147	1.380
H10	-0.752	-1.996	-2.322
C11	-3.287	0.658	1.852
F12	3.812	0.088	1.374
N13	-0.019	0.164	-1.061
H14	0.501	-1.140	-3.230
C15	1.740	-0.625	0.550
C16	3.032	0.105	0.289
C17	0.311	-1.965	-2.548
C18	0.847	-0.673	-0.664
H19	-0.185	2.219	-0.978
O20	-0.947	0.228	2.103
C21	-0.262	1.373	-0.299
H22	-3.468	-0.277	2.374
H23	-2.367	1.562	-0.348
H24	-3.469	1.477	2.544
F25	2.829	1.392	-0.030

Bonds of each atom but hydrogen, with their lengths:
F1: C16 1.336
C2: N3 1.361, C11 1.507, O20 1.220
N3: C2 1.361, C21 1.444, H23 1.004
O6: C17 1.427, C18 1.344
C11: C2 1.507, H5 1.088, H22 1.086, H24 1.088
F12: C16 1.336
N13: C18 1.268, C21 1.450
C15: H7 1.086, H9 1.088, C16 1.507, C18 1.508
C16: F1 1.336, F12 1.336, C15 1.507, F25 1.341
C17: H4 1.084, O6 1.427, H10 1.087, H14 1.087
C18: O6 1.344, N13 1.268, C15 1.508
O20: C2 1.220
C21: N3 1.444, H8 1.087, N13 1.450, H19 1.088
F25: C16 1.341

Double bonds: C2=O20, N13=C18

SMILES: CO/C(CC(F)(F)F)=N/CNC(C)=O

Atoms in the order of the SMILES: C17, O6, C18, C15, C16, F25, F1, F12, N13, C21, N3, C2, C11, O20

---

atom	x (Å)	y (Å)	z (Å)
C1	0.137	-0.759	1.137
H2	-1.631	1.054	1.617
H3	0.114	-1.644	-2.991
F4	-0.189	0.994	-3.380
F5	0.316	1.183	-1.254
H6	-0.134	-1.611	1.771
H7	1.123	-0.986	0.734
O8	1.294	0.771	2.769
O9	-0.914	1.348	2.199
H10	1.550	0.424	-2.608
C11	-0.037	-0.978	-2.145
O12	-1.983	-0.176	0.176
B13	0.154	0.529	2.067
C14	-0.895	-0.696	0.050
C15	0.490	0.424	-2.356
H16	1.204	1.548	3.325
N17	-0.596	-1.428	-1.110

Bonds of each atom but hydrogen, with their lengths:
C1: H6 1.096, H7 1.089, B13 1.589, C14 1.500
F4: C15 1.354
F5: C15 1.349
O8: B13 1.361, H16 0.960
O9: H2 0.969, B13 1.352
C11: H3 1.087, C15 1.513, N17 1.259
O12: C14 1.212
B13: C1 1.589, O8 1.361, O9 1.352
C14: C1 1.500, O12 1.212, N17 1.404
C15: F4 1.354, F5 1.349, H10 1.090, C11 1.513
N17: C11 1.259, C14 1.404

Double bonds: C11=N17, O12=C14

SMILES: O=C(CB(O)O)/N=C\C(F)F

Atoms in the order of the SMILES: O12, C14, C1, B13, O8, O9, N17, C11, C15, F4, F5

---

atom	x (Å)	y (Å)	z (Å)
H1	1.831	2.140	1.595
H2	1.407	3.187	0.265
C3	-0.642	-0.605	-1.386
H4	-1.130	0.326	-1.652
C5	-0.215	0.234	0.964
C6	-0.495	-1.620	-2.427
H7	-0.857	-1.427	-3.428
C8	0.339	-0.541	-0.242
H9	0.307	-2.344	-2.345
O10	-1.513	-1.738	-1.429
C11	-1.785	-1.363	1.722
H12	-0.664	1.998	-0.154
C13	2.092	1.257	-0.323
H14	-0.594	2.237	1.584
C15	-0.112	1.731	0.749
H16	-1.577	-2.122	0.967
H17	2.227	-0.532	-1.399
C18	1.344	2.156	0.615
H19	-1.167	-1.544	2.607
H20	-2.833	-1.422	2.002
H21	0.389	-0.038	1.842
H22	0.530	-1.578	0.051
O23	-1.571	-0.056	1.224
C24	1.640	0.062	-0.706
H25	3.050	1.602	-0.695

Bonds of each atom but hydrogen, with their lengths:
C3: H4 1.084, C6 1.461, C8 1.508, O10 1.430
C5: C8 1.537, C15 1.516, H21 1.100, O23 1.411
C6: C3 1.461, H7 1.082, H9 1.084, O10 1.430
C8: C3 1.508, C5 1.537, H22 1.094, C24 1.507
O10: C3 1.430, C6 1.430
C11: H16 1.091, H19 1.094, H20 1.086, O23 1.415
C13: C18 1.499, C24 1.334, H25 1.084
C15: C5 1.516, H12 1.092, H14 1.089, C18 1.523
C18: H1 1.094, H2 1.091, C13 1.499, C15 1.523
O23: C5 1.411, C11 1.415
C24: C8 1.507, C13 1.334, H17 1.085

Double bond: C13=C24

SMILES: CO[C@@H]1CCC=C[C@@H]1[C@H]1CO1

Atoms in the order of the SMILES: C11, O23, C5, C15, C18, C13, C24, C8, C3, C6, O10

---

atom	x (Å)	y (Å)	z (Å)
C1	-0.388	2.845	1.010
H2	-2.273	0.121	-1.914
C3	1.771	-2.106	-3.285
H4	3.058	-0.407	-3.024
H5	0.245	-3.610	-3.426
C6	-0.210	-0.514	-2.090
C7	-0.496	-1.813	-2.525
H8	0.903	-0.121	0.120
C9	1.088	-0.021	-2.283
C10	-0.024	0.078	2.040
H11	1.599	1.101	1.168
S12	-1.449	-0.882	1.910
C13	-1.211	1.288	-0.598
H14	1.206	0.797	3.652
C15	-0.536	-0.436	4.255
C16	0.659	0.660	0.836
H17	-0.798	3.652	0.409
H18	-2.122	1.841	-0.396
C19	0.338	0.229	3.351
C20	2.066	-0.809	-2.876
H21	0.543	3.190	1.458
H22	-0.417	-0.433	5.328
C23	0.485	-2.604	-3.108
H24	1.316	0.991	-1.974
H25	-1.090	2.606	1.817
N26	-0.110	1.702	0.155
H27	-1.497	-2.203	-2.394
C28	-1.551	-1.079	3.609
C29	-1.281	0.311	-1.523
H30	-2.355	-1.652	4.040
H31	2.535	-2.719	-3.743

Bonds of each atom but hydrogen, with their lengths:
C1: H17 1.087, H21 1.089, H25 1.096, N26 1.454
C3: C20 1.392, C23 1.390, H31 1.081
C6: C7 1.399, C9 1.402, C29 1.466
C7: C6 1.399, C23 1.388, H27 1.082
C9: C6 1.402, C20 1.389, H24 1.082
C10: S12 1.723, C16 1.502, C19 1.368
S12: C10 1.723, C28 1.713
C13: H18 1.085, N26 1.397, C29 1.347
C15: C19 1.422, H22 1.080, C28 1.364
C16: H8 1.087, C10 1.502, H11 1.090, N26 1.463
C19: C10 1.368, H14 1.080, C15 1.422
C20: C3 1.392, H4 1.081, C9 1.389
C23: C3 1.390, H5 1.082, C7 1.388
N26: C1 1.454, C13 1.397, C16 1.463
C28: S12 1.713, C15 1.364, H30 1.077
C29: H2 1.083, C6 1.466, C13 1.347

Double bond: C13=C29
Aromatic bonds: C3:C20, C3:C23, C6:C7, C6:C9, C7:C23, C9:C20, C10:S12, C10:C19, S12:C28, C15:C19, C15:C28

SMILES: CN(/C=C\c1ccccc1)Cc1cccs1

Atoms in the order of the SMILES: C1, N26, C13, C29, C6, C9, C20, C3, C23, C7, C16, C10, C19, C15, C28, S12

---

atom	x (Å)	y (Å)	z (Å)
C1	-0.579	1.466	-2.546
H2	0.477	1.663	-2.720
O3	2.348	-0.781	1.934
H4	1.981	-1.267	2.707
C5	-0.752	0.696	-1.318
N6	-1.032	-0.685	0.813
H7	-1.095	2.421	-2.485
N8	1.223	-0.623	1.150
C9	0.039	-1.025	1.603
H10	-0.964	0.918	-3.403
C11	-0.921	0.041	-0.320
S12	-0.125	-1.897	3.011
H13	1.327	0.088	0.445
H14	-1.926	-1.015	1.130

Bonds of each atom but hydrogen, with their lengths:
C1: H2 1.088, C5 1.460, H7 1.087, H10 1.088
O3: H4 0.984, N8 1.380
C5: C1 1.460, C11 1.206
N6: C9 1.374, C11 1.350, H14 1.004
N8: O3 1.380, C9 1.330, H13 1.007
C9: N6 1.374, N8 1.330, S12 1.664
C11: C5 1.206, N6 1.350
S12: C9 1.664

Double bond: C9=S12
Triple bond: C5#C11

SMILES: CC#CNC(=S)NO

Atoms in the order of the SMILES: C1, C5, C11, N6, C9, S12, N8, O3

---

atom	x (Å)	y (Å)	z (Å)
O1	2.021	-1.072	-1.000
C2	-0.748	0.611	1.662
C3	0.030	1.275	2.513
H4	1.011	1.624	2.221
H5	1.409	-0.517	-1.533
H6	-0.553	-1.805	0.929
C7	-0.112	-1.257	0.101
H8	-1.847	1.245	-2.468
C9	1.357	-1.631	0.019
C10	-0.314	0.259	0.280
H11	-1.725	0.253	1.963
N12	0.100	0.473	-2.361
H13	-0.288	1.474	3.526
H14	0.599	0.798	0.033
O15	1.898	-2.367	0.798
H16	0.135	0.641	-3.360
O17	-1.354	0.741	-0.608
H18	-0.592	-1.576	-0.823
C19	-1.026	0.831	-1.890

Bonds of each atom but hydrogen, with their lengths:
O1: H5 0.983, C9 1.339
C2: C3 1.331, C10 1.491, H11 1.083
C3: C2 1.331, H4 1.081, H13 1.080
C7: H6 1.086, C9 1.518, C10 1.540, H18 1.089
C9: O1 1.339, C7 1.518, O15 1.201
C10: C2 1.491, C7 1.540, H14 1.089, O17 1.450
N12: H16 1.014, C19 1.272
O15: C9 1.201
O17: C10 1.450, C19 1.326
C19: H8 1.086, N12 1.272, O17 1.326

Double bonds: C2=C3, C9=O15, N12=C19

SMILES: C=C[C@@H](CC(=O)O)OC=N

Atoms in the order of the SMILES: C3, C2, C10, C7, C9, O15, O1, O17, C19, N12

---

atom	x (Å)	y (Å)	z (Å)
H1	-3.478	0.855	0.785
H2	0.239	-0.167	-3.070
C3	-1.090	-0.050	-1.381
H4	0.232	-1.159	0.990
C5	1.441	0.000	-1.398
C6	2.954	0.368	2.174
C7	0.234	-0.083	-1.990
S8	-2.399	-0.826	-2.197
C9	-1.544	0.583	-0.249
H10	3.649	0.678	2.934
H11	1.486	-0.775	3.266
C12	-2.938	0.427	-0.045
H13	-4.569	-0.597	-1.116
S14	3.198	0.821	0.545
C15	1.762	0.018	0.025
H16	-0.898	1.149	0.402
H17	2.295	0.044	-2.062
C18	1.139	-0.583	1.092
C19	-3.533	-0.320	-1.025
C20	1.819	-0.381	2.319

Bonds of each atom but hydrogen, with their lengths:
C3: C7 1.458, S8 1.727, C9 1.374
C5: C7 1.347, C15 1.459, H17 1.083
C6: H10 1.076, S14 1.708, C20 1.368
C7: H2 1.083, C3 1.458, C5 1.347
S8: C3 1.727, C19 1.708
C9: C3 1.374, C12 1.417, H16 1.078
C12: H1 1.079, C9 1.417, C19 1.368
S14: C6 1.708, C15 1.725
C15: C5 1.459, S14 1.725, C18 1.374
C18: H4 1.079, C15 1.374, C20 1.417
C19: S8 1.708, C12 1.368, H13 1.076
C20: C6 1.368, H11 1.078, C18 1.417

Double bond: C5=C7
Aromatic bonds: C3:S8, C3:C9, C6:S14, C6:C20, S8:C19, C9:C12, C12:C19, S14:C15, C15:C18, C18:C20

SMILES: C(=C/c1cccs1)/c1cccs1

Atoms in the order of the SMILES: C5, C7, C3, C9, C12, C19, S8, C15, C18, C20, C6, S14

---

atom	x (Å)	y (Å)	z (Å)
C1	0.161	-1.093	1.643
H2	0.187	1.983	-1.458
H3	-1.508	-0.771	2.964
H4	2.360	0.188	-2.172
H5	-0.524	-2.181	3.376
H6	0.748	-1.924	1.245
C7	-0.207	0.964	-1.452
H8	-1.627	-2.238	1.996
C9	2.560	0.589	-1.180
H10	3.570	0.323	-0.883
H11	0.858	-0.462	2.202
C12	-0.939	-1.603	2.552
H13	2.465	1.674	-1.198
H14	0.076	0.522	-2.411
Si15	-2.083	1.011	-1.305
H16	-2.567	1.802	-2.463
O17	1.709	0.007	-0.202
H18	-2.512	1.699	-0.078
C19	0.363	0.178	-0.315
N20	-0.420	-0.330	0.544
H21	-2.668	-0.335	-1.405

Bonds of each atom but hydrogen, with their lengths:
C1: H6 1.092, H11 1.094, C12 1.515, N20 1.459
C7: H2 1.093, H14 1.093, Si15 1.882, C19 1.495
C9: H4 1.089, H10 1.086, H13 1.089, O17 1.421
C12: C1 1.515, H3 1.089, H5 1.089, H8 1.089
Si15: C7 1.882, H16 1.484, H18 1.471, H21 1.471
O17: C9 1.421, C19 1.362
C19: C7 1.495, O17 1.362, N20 1.268
N20: C1 1.459, C19 1.268

Double bond: C19=N20

SMILES: CC/N=C(/C[SiH3])OC

Atoms in the order of the SMILES: C12, C1, N20, C19, C7, Si15, O17, C9